Conformers (calculated, isolated molecules, atoms numbered as in the SMILES, hydrogens last, from a machine-learned potential, ±0.1 kcal/mol)

**O=C(CC1(S[C@H]2NCO[C@H]2OC(F)(F)F)CCC1)n1cccn1**

| conformer | shape | relative energy (kcal/mol) |
| --- | --- | --- |
| 1 | O1-C2-C3-C4 20°; C2-C3-C4-S5 83°; C3-C4-S5-C6 -62°; C4-S5-C6-N7 84°; O9-C10-O11-C12 -91° | 0.00 |
| 2 | O1-C2-C3-C4 19°; C2-C3-C4-S5 80°; C3-C4-S5-C6 -56°; C4-S5-C6-N7 81°; O9-C10-O11-C12 -63° | 1.10 |
| 3 | O1-C2-C3-C4 91°; C2-C3-C4-S5 -60°; C3-C4-S5-C6 84°; C4-S5-C6-N7 102°; O9-C10-O11-C12 -94° | 2.04 |
| 4 | O1-C2-C3-C4 0°; C2-C3-C4-S5 -177°; C3-C4-S5-C6 -67°; C4-S5-C6-N7 87°; O9-C10-O11-C12 -92° | 2.35 |
| 5 | O1-C2-C3-C4 110°; C2-C3-C4-S5 -23°; C3-C4-S5-C6 107°; C4-S5-C6-N7 98°; O9-C10-O11-C12 -95° | 4.54 |

**O=C(CC1(S[C@H]2NCO[C@@H]2OC(F)(F)F)CCC1)n1cccn1**

| conformer | shape | relative energy (kcal/mol) |
| --- | --- | --- |
| 1 | O1-C2-C3-C4 -49°; C2-C3-C4-S5 -65°; C3-C4-S5-C6 93°; C4-S5-C6-N7 94°; O9-C10-O11-C12 87° | 0.00 |
| 2 | O1-C2-C3-C4 19°; C2-C3-C4-S5 79°; C3-C4-S5-C6 -59°; C4-S5-C6-N7 78°; O9-C10-O11-C12 87° | 0.17 |
| 3 | O1-C2-C3-C4 -10°; C2-C3-C4-S5 -63°; C3-C4-S5-C6 -68°; C4-S5-C6-N7 87°; O9-C10-O11-C12 88° | 0.72 |
| 4 | O1-C2-C3-C4 -93°; C2-C3-C4-S5 51°; C3-C4-S5-C6 65°; C4-S5-C6-N7 134°; O9-C10-O11-C12 65° | 0.85 |
| 5 | O1-C2-C3-C4 -81°; C2-C3-C4-S5 175°; C3-C4-S5-C6 -75°; C4-S5-C6-N7 80°; O9-C10-O11-C12 86° | 1.51 |

**C=C[C@H](C=O)[C@H]1CO1**

| conformer | shape | relative energy (kcal/mol) |
| --- | --- | --- |
| 1 | C1-C2-C3-C4 -102°; C2-C3-C4-O5 -131°; C2-C3-C6-C7 -33° | 0.00 |
| 2 | C1-C2-C3-C4 -111°; C2-C3-C4-O5 -119°; C2-C3-C6-C7 -147° | 0.01 |
| 3 | C1-C2-C3-C4 -132°; C2-C3-C4-O5 -31°; C2-C3-C6-C7 82° | 0.04 |
| 4 | C1-C2-C3-C4 132°; C2-C3-C4-O5 -131°; C2-C3-C6-C7 -144° | 0.24 |
| 5 | C1-C2-C3-C4 124°; C2-C3-C4-O5 -4°; C2-C3-C6-C7 89° | 1.24 |

**C=C[C@H](C=O)[C@@H]1CO1**

| conformer | shape | relative energy (kcal/mol) |
| --- | --- | --- |
| 1 | C1-C2-C3-C4 -117°; C2-C3-C4-O5 149°; C2-C3-C6-C7 156° | 0.00 |
| 2 | C1-C2-C3-C4 141°; C2-C3-C4-O5 7°; C2-C3-C6-C7 -96° | 0.02 |
| 3 | C1-C2-C3-C4 96°; C2-C3-C4-O5 137°; C2-C3-C6-C7 157° | 0.13 |
| 4 | C1-C2-C3-C4 101°; C2-C3-C4-O5 114°; C2-C3-C6-C7 151° | 0.14 |
| 5 | C1-C2-C3-C4 21°; C2-C3-C4-O5 -122°; C2-C3-C6-C7 30° | 0.29 |